**Calculated bond lengths and angles of C#CCC/C(CCl)=N/C (gas phase, atoms numbered as in the SMILES, hydrogens last)**

| bond | length (Å) |
| --- | --- |
| C1#C2 | 1.206 |
| C2-C3 | 1.461 |
| C3-C4 | 1.524 |
| C4-C5 | 1.503 |
| C5-C6 | 1.510 |
| C6-Cl7 | 1.791 |
| C5=N8 | 1.271 |
| N8-C9 | 1.456 |

| angle | value (degrees) |
| --- | --- |
| C1-C2-C3 | 178.5 |
| C2-C3-C4 | 111.4 |
| C3-C4-C5 | 113.5 |
| C4-C5-C6 | 114.9 |
| C4-C5-N8 | 120.2 |
| C6-C5-N8 | 125.0 |
| C5-C6-Cl7 | 109.7 |
| C5-N8-C9 | 119.2 |